Calculated positions (Å), relaxed molecules. Atoms in the order of the SMILES, hydrogens last

atom x y z
C1 -1.232 -4.191 -1.030
C2 -0.662 -2.886 -1.518
O3 -0.378 -2.770 -2.723
C4 -0.480 -1.812 -0.583
C5 0.019 -0.603 -0.999
O6 0.334 -0.403 -2.269
C7 0.247 0.555 -0.128
C8 0.622 1.778 -0.689
C9 0.842 2.890 0.105
C10 0.697 2.811 1.492
N11 0.974 3.906 2.298
C12 0.326 1.587 2.061
C13 0.105 0.481 1.261
H14 -2.263 -4.268 -1.378
H15 -1.220 -4.267 0.054
H16 -0.671 -5.011 -1.470
H17 -0.749 -1.962 0.448
H18 0.129 -1.265 -2.736
H19 0.736 1.849 -1.761
H20 1.134 3.829 -0.348
H21 0.903 4.801 1.846
H22 0.533 3.898 3.202
H23 0.223 1.506 3.134
H24 -0.170 -0.452 1.732

Bonds of each atom but hydrogen, with their lengths:
C1: C2 1.505, H14 1.091, H15 1.087, H16 1.087
C2: C1 1.505, O3 1.243, C4 1.436
O3: C2 1.243
C4: C2 1.436, C5 1.372, H17 1.076
C5: C4 1.372, O6 1.324, C7 1.467
O6: C5 1.324, H18 1.002
C7: C5 1.467, C8 1.397, C13 1.398
C8: C7 1.397, C9 1.384, H19 1.080
C9: C8 1.384, C10 1.397, H20 1.083
C10: C9 1.397, N11 1.388, C12 1.400
N11: C10 1.388, H21 1.005, H22 1.006
C12: C10 1.400, C13 1.383, H23 1.081
C13: C7 1.398, C12 1.383, H24 1.081

Double bonds: C2=O3, C4=C5
Aromatic bonds: C7:C8, C7:C13, C8:C9, C9:C10, C10:C12, C12:C13

SMILES: CC(=O)/C=C(\O)c1ccc(N)cc1

atom x y z
C1 -2.187 -1.913 -2.569
O2 -2.191 -2.079 -1.162
C3 -1.645 -0.992 -0.490
C4 -0.133 -0.916 -0.552
O5 0.565 -1.654 -1.198
N6 0.371 0.179 0.208
C7 1.451 -0.047 0.849
C8 2.132 1.010 1.649
C9 1.506 2.387 1.510
O10 0.183 2.425 2.004
H11 -2.751 -1.018 -2.848
H12 -2.674 -2.787 -2.988
H13 -1.171 -1.842 -2.957
H14 -2.035 -0.035 -0.861
H15 -1.929 -1.066 0.562
H16 1.906 -1.039 0.824
H17 2.127 0.698 2.698
H18 3.183 1.035 1.345
H19 2.076 3.107 2.094
H20 1.541 2.700 0.463
H21 -0.324 1.850 1.421

Bonds of each atom but hydrogen, with their lengths:
C1: O2 1.417, H11 1.094, H12 1.085, H13 1.090
O2: C1 1.417, C3 1.390
C3: O2 1.390, C4 1.515, H14 1.098, H15 1.092
C4: C3 1.515, O5 1.204, N6 1.425
O5: C4 1.204
N6: C4 1.425, C7 1.276
C7: N6 1.276, C8 1.490, H16 1.092
C8: C7 1.490, C9 1.519, H17 1.094, H18 1.094
C9: C8 1.519, O10 1.413, H19 1.088, H20 1.093
O10: C9 1.413, H21 0.963

Double bonds: C4=O5, N6=C7

SMILES: COCC(=O)/N=C/CCO

atom x y z
N1 0.225 -1.569 -1.336
C2 -1.175 -1.228 -1.567
C3 -1.716 -0.401 -0.432
C4 -1.037 -0.185 0.665
C5 -0.252 0.037 1.689
C6 0.764 1.152 1.730
C7 1.141 1.680 0.354
O8 1.867 0.743 -0.411
H9 0.307 -2.165 -0.522
H10 0.596 -2.085 -2.122
H11 -1.230 -0.635 -2.482
H12 -1.819 -2.103 -1.718
H13 -2.702 0.030 -0.558
H14 -0.323 -0.616 2.552
H15 1.667 0.781 2.218
H16 0.383 1.973 2.345
H17 1.788 2.549 0.473
H18 0.241 2.009 -0.175
H19 1.274 0.031 -0.704

Bonds of each atom but hydrogen, with their lengths:
N1: C2 1.459, H9 1.012, H10 1.011
C2: N1 1.459, C3 1.505, H11 1.092, H12 1.097
C3: C2 1.505, C4 1.308, H13 1.083
C4: C3 1.308, C5 1.309
C5: C4 1.309, C6 1.509, H14 1.085
C6: C5 1.509, C7 1.521, H15 1.091, H16 1.094
C7: C6 1.521, O8 1.411, H17 1.090, H18 1.095
O8: C7 1.411, H19 0.972

Double bonds: C3=C4, C4=C5

SMILES: NCC=C=CCCO

atom x y z
C1 -0.183 -3.391 -1.312
C2 -0.261 -2.404 -0.177
O3 -1.180 -2.421 0.621
C4 0.820 -1.406 -0.031
C5 1.937 -1.323 -0.766
C6 2.832 -0.207 -0.317
C7 2.201 0.228 1.023
C8 0.755 -0.322 1.026
C9 -0.314 0.693 0.685
C10 -1.552 0.648 1.324
C11 -2.554 1.552 1.002
C12 -2.326 2.518 0.022
C13 -3.357 3.454 -0.320
N14 -4.189 4.210 -0.600
C15 -1.092 2.573 -0.629
C16 -0.100 1.663 -0.296
H17 -0.120 -2.871 -2.267
H18 0.711 -4.007 -1.212
H19 -1.065 -4.023 -1.293
H20 2.174 -1.971 -1.599
H21 2.838 0.596 -1.058
H22 3.867 -0.529 -0.202
H23 2.751 -0.236 1.840
H24 2.232 1.304 1.176
H25 0.500 -0.757 1.993
H26 -1.735 -0.117 2.065
H27 -3.513 1.509 1.498
H28 -0.921 3.324 -1.387
H29 0.850 1.713 -0.810

Bonds of each atom but hydrogen, with their lengths:
C1: C2 1.506, H17 1.089, H18 1.090, H19 1.085
C2: C1 1.506, O3 1.217, C4 1.478
O3: C2 1.217
C4: C2 1.478, C5 1.340, C8 1.515
C5: C4 1.340, C6 1.499, H20 1.082
C6: C5 1.499, C7 1.544, H21 1.093, H22 1.090
C7: C6 1.544, C8 1.547, H23 1.089, H24 1.087
C8: C4 1.515, C7 1.547, C9 1.513, H25 1.091
C9: C8 1.513, C10 1.394, C16 1.396
C10: C9 1.394, C11 1.387, H26 1.081
C11: C10 1.387, C12 1.395, H27 1.081
C12: C11 1.395, C13 1.434, C15 1.396
C13: C12 1.434, N14 1.159
N14: C13 1.159
C15: C12 1.396, C16 1.387, H28 1.081
C16: C9 1.396, C15 1.387, H29 1.081

Double bonds: C2=O3, C4=C5
Triple bond: C13#N14
Aromatic bonds: C9:C10, C9:C16, C10:C11, C11:C12, C12:C15, C15:C16

SMILES: CC(=O)C1=CCC[C@H]1c1ccc(C#N)cc1

atom x y z
C1 -0.397 3.072 -0.423
S2 0.253 1.951 0.821
O3 1.731 2.113 0.804
C4 -0.110 0.438 -0.079
C5 0.664 0.178 -1.386
C6 0.838 -1.287 -0.925
C7 0.528 -0.832 0.521
C8 -0.317 -1.697 1.431
N9 -1.581 -2.067 0.795
H10 -0.223 4.084 -0.068
H11 0.140 2.903 -1.355
H12 -1.465 2.894 -0.546
H13 -1.191 0.337 -0.172
H14 1.612 0.715 -1.368
H15 0.144 0.360 -2.322
H16 1.802 -1.760 -1.103
H17 0.044 -1.916 -1.326
H18 1.460 -0.559 1.021
H19 -0.552 -1.125 2.331
H20 0.276 -2.562 1.750
H21 -2.223 -2.436 1.482
H22 -1.435 -2.803 0.119

Bonds of each atom but hydrogen, with their lengths:
C1: S2 1.796, H10 1.086, H11 1.089, H12 1.090
S2: C1 1.796, O3 1.487, C4 1.797
O3: S2 1.487
C4: S2 1.797, C5 1.541, C7 1.543, H13 1.090
C5: C4 1.541, C6 1.546, H14 1.090, H15 1.086
C6: C5 1.546, C7 1.547, H16 1.088, H17 1.089
C7: C4 1.543, C6 1.547, C8 1.513, H18 1.092
C8: C7 1.513, N9 1.463, H19 1.092, H20 1.096
N9: C8 1.463, H21 1.010, H22 1.010

Double bond: S2=O3

SMILES: C[S@](=O)[C@H]1CC[C@@H]1CN

atom x y z
C1 -1.427 0.297 -2.443
S2 0.281 0.831 -2.181
C3 0.538 0.228 -0.631
C4 0.767 -0.187 0.481
C5 1.046 -0.684 1.827
C6 0.871 0.344 2.861
N7 0.737 1.141 3.686
H8 -1.491 -0.786 -2.403
H9 -2.080 0.748 -1.704
H10 -1.700 0.644 -3.436
H11 0.386 -1.519 2.059
H12 2.068 -1.058 1.885

Bonds of each atom but hydrogen, with their lengths:
C1: S2 1.809, H8 1.086, H9 1.084, H10 1.087
S2: C1 1.809, C3 1.683
C3: S2 1.683, C4 1.209
C4: C3 1.209, C5 1.462
C5: C4 1.462, C6 1.469, H11 1.089, H12 1.090
C6: C5 1.469, N7 1.155
N7: C6 1.155

Triple bonds: C3#C4, C6#N7

SMILES: CSC#CCC#N